Geometry (computed, isolated molecules, Å, at the energy minimum)

C=C[C@H](O)[Si](C)(C)C, C6H14OSi:

Rotational constants (GHz): 2.202, 1.217, 1.081

22
C=C[C@H](O)[Si](C)(C)C C6H14OSi
H 2.85 -1.51 -0.41
Si 0.57 -0.56 -0.25
H 0.11 -2.76 -1.26
C -1.72 0.73 0.79
C 2.30 -0.94 0.34
H -1.53 2.78 0.30
H -3.23 2.06 0.16
H 0.03 2.19 1.93
H -1.40 -1.92 -0.89
H 1.12 1.43 -1.60
H -0.49 -2.71 0.40
C -2.18 1.92 0.40
H 2.28 -1.52 1.26
H -0.41 0.72 -2.13
C 0.60 0.49 -1.79
C -0.30 0.44 1.13
H 1.13 -0.03 -2.60
C -0.39 -2.13 -0.52
H -2.40 -0.11 0.86
O 0.49 1.62 1.30
H -0.28 -0.17 2.04
H 2.84 -0.01 0.54

C=CP, C2H5P:

Rotational constants (GHz): 40.771, 5.498, 5.013

8
C=CP C2H5P
H -1.20 0.67 -0.96
H 0.62 -0.17 1.79
H 0.37 -0.81 -2.04
C 0.39 -0.67 -0.97
C -0.47 0.15 -0.36
P -0.64 0.35 1.44
H -0.22 1.70 1.51
H 1.14 -1.23 -0.41